**Conformers (calculated, gas phase, atoms numbered as in the SMILES, hydrogens last, ±0.4 kJ/mol)**

OCC[C@@H]1CCC=C1S:

conformer: shape | relative energy (kJ/mol)
1: H10-O1-C2-C3 63°; O1-C2-C3-C4 53°; C2-C3-C4-C5 171°; C7-C8-S9-H21 -174° | 0.00
2: H10-O1-C2-C3 -66°; O1-C2-C3-C4 76°; C2-C3-C4-C5 61°; C7-C8-S9-H21 -139° | 0.52
3: H10-O1-C2-C3 -64°; O1-C2-C3-C4 -59°; C2-C3-C4-C5 -62°; C7-C8-S9-H21 5° | 1.15
4: H10-O1-C2-C3 60°; O1-C2-C3-C4 178°; C2-C3-C4-C5 -64°; C7-C8-S9-H21 5° | 2.83
5: H10-O1-C2-C3 -66°; O1-C2-C3-C4 -60°; C2-C3-C4-C5 -63°; C7-C8-S9-H21 143° | 3.12

CC(=O)[C@@H]1CCO[C@@H](B(O)O)[C@](F)(CO)[C@H]1S:

1: C1-C2-C4-C5 67°; O7-C8-B9-O10 95°; C8-B9-O10-H27 7°; C8-B9-O11-H28 176°; C8-C12-C14-O15 43° | 0.00
2: C1-C2-C4-C5 -121°; O7-C8-B9-O10 65°; C8-B9-O10-H27 12°; C8-B9-O11-H28 176°; C8-C12-C14-O15 43° | 1.02
3: C1-C2-C4-C5 -105°; O7-C8-B9-O10 93°; C8-B9-O10-H27 15°; C8-B9-O11-H28 175°; C8-C12-C14-O15 42° | 1.63
4: C1-C2-C4-C5 -82°; O7-C8-B9-O10 12°; C8-B9-O10-H27 -177°; C8-B9-O11-H28 179°; C8-C12-C14-O15 -72° | 6.34
5: C1-C2-C4-C5 68°; O7-C8-B9-O10 14°; C8-B9-O10-H27 -177°; C8-B9-O11-H28 180°; C8-C12-C14-O15 -72° | 16.20

C=C(C)C(=O)CC#N:

1: C1-C2-C4-O5 -176°; C2-C4-C6-C7 65° | 0.00
2: C1-C2-C4-O5 180°; C2-C4-C6-C7 -179° | 2.55
3: C1-C2-C4-O5 14°; C2-C4-C6-C7 63° | 8.29

COc1nnon1:

conformer: shape; relative energy (kJ/mol)
1: C1-O2-C3-N4 -179°; 0.00
2: C1-O2-C3-N4 0°; 6.90

C#CC[C@@]12CNCN[C@@]1(S)CCC[C@H]2[C@@H](F)OC:

conformer: shape | relative energy (kJ/mol)
1: C2-C3-C4-C5 50°; N8-C9-S10-H28 41°; C13-C14-C15-F16 -174°; C14-C15-O17-C18 174°; C3 on C4 axial; C14 on C4 equatorial; S10 on C9 axial; C11 on C9 equatorial; C3 on C4 axial; C5 on C4 equatorial; N8 on C9 equatorial; S10 on C9 axial; C15 on C14 equatorial | 0.00
2: C2-C3-C4-C5 172°; N8-C9-S10-H28 89°; C13-C14-C15-F16 -180°; C14-C15-O17-C18 170°; C3 on C4 axial; C14 on C4 equatorial; S10 on C9 axial; C11 on C9 equatorial; C3 on C4 axial; C5 on C4 equatorial; N8 on C9 equatorial; S10 on C9 axial; C15 on C14 equatorial | 7.08
3: C2-C3-C4-C5 43°; N8-C9-S10-H28 -61°; C13-C14-C15-F16 -70°; C14-C15-O17-C18 174° | 14.87
4: C2-C3-C4-C5 43°; N8-C9-S10-H28 83°; C13-C14-C15-F16 -70°; C14-C15-O17-C18 174° | 15.90
5: C2-C3-C4-C5 30°; N8-C9-S10-H28 -177°; C13-C14-C15-F16 -72°; C14-C15-O17-C18 169° | 17.54

C#CC[C@@]12CNCN[C@]1(S)CCC[C@@H]2[C@H](F)OC:

1: C2-C3-C4-C5 61°; N8-C9-S10-H28 -160°; C13-C14-C15-F16 65°; C14-C15-O17-C18 -169°; C3 on C4 equatorial; C14 on C4 axial; S10 on C9 axial; C11 on C9 equatorial; C3 on C4 axial; C5 on C4 equatorial; N8 on C9 axial; S10 on C9 equatorial; C15 on C14 axial; hydrogen bond N8-H···O17 2.05 Å | 0.00
2: C2-C3-C4-C5 64°; N8-C9-S10-H28 -41°; C13-C14-C15-F16 -71°; C14-C15-O17-C18 -166°; C3 on C4 equatorial; C14 on C4 axial; S10 on C9 axial; C11 on C9 equatorial; C3 on C4 axial; C5 on C4 equatorial; N8 on C9 axial; S10 on C9 equatorial; C15 on C14 axial; hydrogen bond N6-H···O17 2.14 Å | 5.96
3: C2-C3-C4-C5 177°; N8-C9-S10-H28 -44°; C13-C14-C15-F16 66°; C14-C15-O17-C18 -169°; C3 on C4 equatorial; C14 on C4 axial; S10 on C9 axial; C11 on C9 equatorial; C3 on C4 axial; C5 on C4 equatorial; N8 on C9 axial; S10 on C9 equatorial; C15 on C14 axial; hydrogen bond N8-H···O17 2.14 Å | 6.66
4: C2-C3-C4-C5 151°; N8-C9-S10-H28 145°; C13-C14-C15-F16 -170°; C14-C15-O17-C18 -170°; C3 on C4 axial; C14 on C4 equatorial; S10 on C9 equatorial; C11 on C9 axial; C3 on C4 equatorial; C5 on C4 axial; N8 on C9 equatorial; S10 on C9 axial; C15 on C14 equatorial | 10.73
5: C2-C3-C4-C5 156°; N8-C9-S10-H28 73°; C13-C14-C15-F16 -51°; C14-C15-O17-C18 -167°; C3 on C4 axial; C14 on C4 equatorial; S10 on C9 equatorial; C11 on C9 axial; C3 on C4 equatorial; C5 on C4 axial; N8 on C9 equatorial; S10 on C9 axial; C15 on C14 equatorial | 11.84